# Conformers, calculated (isolated molecules, atoms numbered as in the SMILES, hydrogens last, machine-learned potential, ±0.004 eV)

## C(=C/OCc1ccccc1)/Cc1ccccc1

| conformer | shape | ΔE (eV) |
| --- | --- | --- |
| 1 | C1-C2-O3-C4 -136°; C2-O3-C4-C5 73°; O3-C4-C5-C6 -105°; C2-C1-C11-C12 119°; C1-C11-C12-C13 -50° | 0.000 |
| 2 | C1-C2-O3-C4 149°; C2-O3-C4-C5 -69°; O3-C4-C5-C6 -49°; C2-C1-C11-C12 -117°; C1-C11-C12-C13 -146° | 0.021 |
| 3 | C1-C2-O3-C4 150°; C2-O3-C4-C5 -70°; O3-C4-C5-C6 -48°; C2-C1-C11-C12 -121°; C1-C11-C12-C13 47° | 0.021 |
| 4 | C1-C2-O3-C4 159°; C2-O3-C4-C5 -70°; O3-C4-C5-C6 -31°; C2-C1-C11-C12 -89°; C1-C11-C12-C13 -17° | 0.046 |
| 5 | C1-C2-O3-C4 -171°; C2-O3-C4-C5 -66°; O3-C4-C5-C6 -41°; C2-C1-C11-C12 105°; C1-C11-C12-C13 -76° | 0.071 |

## O=C1OC[C@H](F)[C@@H]1B(O)O

| conformer | shape | ΔE (eV) |
| --- | --- | --- |
| 1 | C5-C7-B8-O9 -137°; C7-B8-O9-H15 2°; C7-B8-O10-H16 179°; hydrogen bond O9-H···O1 1.97 Å | 0.000 |
| 2 | C5-C7-B8-O9 -158°; C7-B8-O9-H15 10°; C7-B8-O10-H16 -15°; hydrogen bond O9-H···O1 2.00 Å | 0.136 |
| 3 | C5-C7-B8-O9 -159°; C7-B8-O9-H15 7°; C7-B8-O10-H16 -10°; hydrogen bond O9-H···O1 2.02 Å | 0.188 |
| 4 | C5-C7-B8-O9 -115°; C7-B8-O9-H15 -179°; C7-B8-O10-H16 -10° | 0.321 |

## C=C[C@H](OC/C=C/CCO)C(F)(F)F

| conformer | shape | ΔE (eV) |
| --- | --- | --- |
| 1 | C1-C2-C3-O4 -120°; C2-C3-O4-C5 70°; C3-O4-C5-C6 65°; O4-C5-C6-C7 -113°; C6-C7-C8-C9 -109° | 0.000 |
| 2 | C1-C2-C3-O4 1°; C2-C3-O4-C5 102°; C3-O4-C5-C6 68°; O4-C5-C6-C7 -114°; C6-C7-C8-C9 -116° | 0.022 |
| 3 | C1-C2-C3-O4 -121°; C2-C3-O4-C5 76°; C3-O4-C5-C6 -180°; O4-C5-C6-C7 -1°; C6-C7-C8-C9 -107° | 0.025 |
| 4 | C1-C2-C3-O4 -130°; C2-C3-O4-C5 142°; C3-O4-C5-C6 -68°; O4-C5-C6-C7 120°; C6-C7-C8-C9 -106° | 0.032 |
| 5 | C1-C2-C3-O4 0°; C2-C3-O4-C5 103°; C3-O4-C5-C6 73°; O4-C5-C6-C7 -119°; C6-C7-C8-C9 -15° | 0.038 |

## C=C[C@H](OC/C=C\CCO)C(F)(F)F

| conformer | shape | ΔE (eV) |
| --- | --- | --- |
| 1 | C1-C2-C3-O4 -112°; C2-C3-O4-C5 163°; C3-O4-C5-C6 -155°; O4-C5-C6-C7 107°; C6-C7-C8-C9 -87°; hydrogen bond O10-H···O4 2.27 Å | 0.000 |
| 2 | C1-C2-C3-O4 -125°; C2-C3-O4-C5 74°; C3-O4-C5-C6 70°; O4-C5-C6-C7 -124°; C6-C7-C8-C9 -97° | 0.013 |
| 3 | C1-C2-C3-O4 -124°; C2-C3-O4-C5 75°; C3-O4-C5-C6 71°; O4-C5-C6-C7 -119°; C6-C7-C8-C9 -113° | 0.069 |
| 4 | C1-C2-C3-O4 -125°; C2-C3-O4-C5 74°; C3-O4-C5-C6 69°; O4-C5-C6-C7 -120°; C6-C7-C8-C9 -121° | 0.074 |
| 5 | C1-C2-C3-O4 -130°; C2-C3-O4-C5 142°; C3-O4-C5-C6 -71°; O4-C5-C6-C7 -86°; C6-C7-C8-C9 94°; hydrogen bond O10-H···O4 2.00 Å | 0.084 |

## O=C(Cc1cnn[nH]1)c1ccc[nH]1

| conformer | shape | ΔE (eV) |
| --- | --- | --- |
| 1 | O1-C2-C3-C4 -37°; C2-C3-C4-C5 -147°; O1-C2-C9-C10 179°; hydrogen bond N8-H···O1 2.17 Å | 0.000 |
| 2 | O1-C2-C3-C4 -43°; C2-C3-C4-C5 -142°; O1-C2-C9-C10 179°; hydrogen bond N8-H···O1 2.21 Å | 0.001 |
| 3 | O1-C2-C3-C4 95°; C2-C3-C4-C5 -121°; O1-C2-C9-C10 175° | 0.104 |

## CNc1cc(C)cc(S(C)(=O)=O)c1

| conformer | shape | ΔE (eV) |
| --- | --- | --- |
| 1 | C1-N2-C3-C4 -166°; C7-C8-S9-C10 -90° | 0.000 |
| 2 | C1-N2-C3-C4 -17°; C7-C8-S9-C10 -86° | 0.005 |
| 3 | C1-N2-C3-C4 -17°; C7-C8-S9-C10 -86° | 0.006 |
| 4 | C1-N2-C3-C4 18°; C7-C8-S9-C10 85° | 0.008 |
| 5 | C1-N2-C3-C4 -17°; C7-C8-S9-C10 84° | 0.014 |